## Electron affinities of radicals (computed, gas phase, 298.15 K, ±0.5 kcal/mol)

radical: anion; electron affinity (kcal/mol)
- O=C([CH]Cl)Nc1ccccc1: O=C([CH-]Cl)Nc1ccccc1; 47.9
- O=C(CCl)[N]c1ccccc1: O=C(CCl)[N-]c1ccccc1; 68.1
- CCC[CH]C(N)=O: CCC[CH-]C(N)=O; 33.3
- CCCCC([NH])=O: CCCCC([NH-])=O; 65.3
- [C]#Cc1ccc([N+](=O)[O-])o1: [C-]#Cc1ccc([N+](=O)[O-])o1; 90.2